Calculated bond dissociation enthalpy by substituent (gas phase, 298.15 K, ±0.019 eV):

substituent: molecule, product, bond dissociation enthalpy (eV)
- mercapto: CSCC(=O)CS, CS[CH]C(=O)CS + [H], 3.676
- hydroxymethyl: CSCC(=O)CCO, CS[CH]C(=O)CCO + [H], 3.664
- cyano: CSCC(=O)CC#N, CS[CH]C(=O)CC#N + [H], 3.598
- tert-butyl: CSCC(=O)CC(C)(C)C, CS[CH]C(=O)CC(C)(C)C + [H], 3.664
- fluoro: CSCC(=O)CF, CS[CH]C(=O)CF + [H], 3.593
- carboxy: CSCC(=O)CC(=O)O, CS[CH]C(=O)CC(=O)O + [H], 3.690
- methylsulfonyl: CSCC(=O)CS(C)(=O)=O, CS[CH]C(=O)CS(C)(=O)=O + [H], 3.623
- acetoxy: CSCC(=O)COC(C)=O, CS[CH]C(=O)COC(C)=O + [H], 3.740
- acetamido: CSCC(=O)CNC(C)=O, CS[CH]C(=O)CNC(C)=O + [H], 3.654
- formyl: CSCC(=O)CC=O, CS[CH]C(=O)CC=O + [H], 3.677
- isopropyl: CSCC(=O)CC(C)C, CS[CH]C(=O)CC(C)C + [H], 3.706
- bromo: CSCC(=O)CBr, CS[CH]C(=O)CBr + [H], 3.649
- methoxycarbonyl: COC(=O)CC(=O)CSC, COC(=O)CC(=O)[CH]SC + [H], 3.669
- dimethylamino: CSCC(=O)CN(C)C, CS[CH]C(=O)CN(C)C + [H], 3.735
- amino: CSCC(=O)CN, CS[CH]C(=O)CN + [H], 3.694
- phenyl: CSCC(=O)Cc1ccccc1, CS[CH]C(=O)Cc1ccccc1 + [H], 3.675
- methoxy: COCC(=O)CSC, COCC(=O)[CH]SC + [H], 3.623
- carbamoyl: CSCC(=O)CC(N)=O, CS[CH]C(=O)CC(N)=O + [H], 3.613
- 4-aminophenyl: CSCC(=O)Cc1ccc(N)cc1, CS[CH]C(=O)Cc1ccc(N)cc1 + [H], 3.685
- 2-hydroxyethyl: CSCC(=O)CCCO, CS[CH]C(=O)CCCO + [H], 3.669